Distorted molecules, computed positions (Å), relaxed positions (Å), forces (eV/Å, ±0.009) and work on the way back, half of force times distance (eV). Atoms in the order of the SMILES, hydrogens last

# NNC(=O)NC(N)=O

atom  x (Å)   y (Å)   z (Å)   x0 (Å)  y0 (Å)  z0 (Å)  Fx (eV/Å)  Fy (eV/Å)  Fz (eV/Å)  work (eV)
N1    -0.509  0.085   -2.342  -0.509  0.085   -2.342  0.064      0.017      0.071      0.000
N2    -1.213  -0.421  -1.246  -1.213  -0.421  -1.246  -0.007     -0.078     0.101      0.000
C3    -0.663  -0.404  0.011   -0.663  -0.404  0.011   -0.772     -0.266     -1.052     0.000
O4    -1.203  -1.003  0.928   -1.203  -1.003  0.928   0.187      0.096      0.143      0.000
N5    0.476   0.345   0.114   0.476   0.345   0.114   -3.055     -1.770     -1.305     0.000
C6    1.041   0.475   1.283   1.240   0.612   1.263   12.026     8.954      -4.079     1.851
N7    0.781   0.062   2.402   0.781   0.062   2.402   -3.776     -3.557     4.709      0.000
O8    2.234   1.301   1.165   2.234   1.301   1.165   -5.102     -3.529     0.500      0.000
H9    -1.108  0.698   -2.875  -1.108  0.698   -2.875  0.001      0.022      0.006      0.000
H10   -0.180  -0.663  -2.937  -0.180  -0.663  -2.937  0.005      -0.002     0.009      0.000
H11   -1.933  -1.112  -1.373  -1.933  -1.112  -1.373  -0.045     -0.008     -0.017     0.000
H12   0.824   0.772   -0.730  0.824   0.772   -0.730  0.480      0.238      0.384      0.000
H13   1.309   0.233   3.235   1.309   0.233   3.235   0.331      0.312      -0.407     0.000
H14   -0.052  -0.505  2.384   -0.052  -0.505  2.384   -0.338     -0.429     0.939      0.000

Sum of the work: 1.851 eV. Energy above the relaxed shape: 2.113 eV

# OB(O)[C@H]1N[C@H]1[SiH3]

atom  x (Å)   y (Å)   z (Å)   x0 (Å)  y0 (Å)  z0 (Å)  Fx (eV/Å)  Fy (eV/Å)  Fz (eV/Å)  work (eV)
O1    -2.029  -0.791  -0.129  -2.029  -0.791  -0.129  0.011      0.035      -0.069     0.000
B2    -0.853  -1.123  -0.721  -0.853  -1.123  -0.721  0.157      -0.084     0.196      0.000
O3    -0.556  -2.421  -0.992  -0.556  -2.421  -0.992  0.015      0.040      -0.017     0.000
C4    0.163   0.005   -1.110  0.163   0.005   -1.110  0.997      0.905      0.377      0.000
N5    -0.285  1.361   -0.720  -0.285  1.361   -0.720  1.373      -0.083     0.170      0.000
C6    1.042   0.847   -0.133  0.930   0.800   -0.088  -7.836     -3.407     3.091      0.588
Si7   0.866   0.518   1.753   0.866   0.518   1.753   0.547      0.351      -0.911     0.000
H8    -2.065  0.170   -0.040  -2.065  0.170   -0.040  -0.006     -0.004     0.034      0.000
H9    -1.259  -3.013  -0.719  -1.259  -3.013  -0.719  -0.033     -0.021     0.002      0.000
H10   0.676   -0.078  -2.062  0.676   -0.078  -2.062  -0.183     -0.025     -0.151     0.000
H11   -0.022  2.038   -1.426  -0.022  2.038   -1.426  -0.212     0.018      -0.189     0.000
H12   1.870   1.190   -0.469  1.870   1.190   -0.469  5.226      2.315      -2.518     0.000
H13   1.005   1.812   2.448   1.005   1.812   2.448   -0.030     -0.025     0.073      0.000
H14   -0.418  -0.106  2.118   -0.418  -0.106  2.118   -0.002     0.016      -0.191     0.000
H15   1.980   -0.363  2.156   1.980   -0.363  2.156   -0.022     -0.031     0.103      0.000

Sum of the work: 0.588 eV. Energy above the relaxed shape: 0.536 eV